Tautomeric equilibria, calculated (gas phase, 298.15 K, from a machine-learned potential, ±0.018 eV)

tautomer A	tautomer B	ΔH (A to B) (eV)	ΔG (A to B) (eV)
C=C(O)NC=C(C)O	CC(=O)NC=C(C)O	-1.114	-1.110
C=C(O)CNC(=C)O	CC(=O)NC=C(C)O	-1.303	-1.323
C=C(O)NCC(C)=O	CC(=O)NC=C(C)O	-0.787	-0.754
CC(O)=CN=C(C)O	CC(=O)NC=C(C)O	-0.426	-0.405
CC(=O)NCC(=O)CF	CC(=O)NC=C(O)CF	0.197	0.262
C=C(O)NC=C(O)CF	CC(=O)NC=C(O)CF	-1.143	-1.111
C=C(O)NCC(O)=CF	CC(=O)NC=C(O)CF	-1.323	-1.316
CC(=O)NCC(O)=CF	CC(=O)NC=C(O)CF	-0.200	-0.189
C=C(O)NCC(O)C=O	CC(=O)NCC(O)=CO	-0.997	-1.018
C=C(O)NCC(O)=CO	CC(=O)NCC(O)=CO	-1.208	-1.215
CC(O)=NCC(=O)CO	CC(=O)NCC(O)=CO	-0.341	-0.364
C=C(O)NCC(=O)CO	CC(=O)NCC(O)=CO	-0.854	-0.863